# Geometry and vibrations (computed, isolated molecules, Å, at the energy minimum)

## N[C@@](O)(CO)C[N+](=O)[O-], C3H8N2O4

Frequencies (harmonic, cm-1): 32, 101, 142, 191, 245, 326, 352, 362, 392, 450, 496, 520, 553, 575, 608, 757, 835, 891, 930, 945, 978, 1039, 1103, 1137, 1186, 1202, 1279, 1328, 1331, 1368, 1412, 1433, 1460, 1471, 1520, 1609, 1680, 3023, 3104, 3121, 3190, 3501, 3581, 3779, 3781
Zero-point energy: 354.8 kJ/mol
Entropy at 298.15 K (vibrations below 60 cm^-1 counted as 60): 392.6 J/(mol K)
Rotational constants (GHz): 2.725, 1.152, 0.979

17
N[C@@](O)(CO)C[N+](=O)[O-]
H -0.148 1.869 1.016
C -0.089 0.391 -1.067
C 1.482 -0.793 0.422
H -1.721 -0.175 0.935
O 1.270 -2.021 -0.230
H -0.156 -0.513 -1.661
O -1.752 1.867 -0.347
H 2.304 -0.288 -0.081
H 0.427 -2.356 0.095
O -1.998 0.920 -2.279
H 0.667 1.057 -1.476
N -0.842 -0.676 0.984
N -1.388 1.109 -1.246
H 1.756 -0.925 1.473
O 0.590 1.255 1.101
C 0.235 0.088 0.392
H -0.638 -0.809 1.968

## O=C(c1cc(Cl)nnn1)c1ccc(F)cc1/C=N/O, C11H6ClFN4O2

Frequencies (harmonic, cm-1): 23, 37, 60, 83, 95, 123, 136, 167, 171, 199, 216, 292, 314, 343, 358, 378, 389, 400, 420, 438, 465, 483, 529, 565, 602, 625, 678, 725, 737, 767, 794, 807, 817, 851, 888, 930, 950, 956, 974, 987, 1008, 1013, 1016, 1105, 1126, 1179, 1185, 1244, 1279, 1285, 1305, 1331, 1333, 1359, 1418, 1477, 1535, 1546, 1595, 1625, 1654, 1680, 1736, 3138, 3203, 3206, 3223, 3234, 3833
Zero-point energy: 422.5 kJ/mol
Entropy at 298.15 K (vibrations below 60 cm^-1 counted as 60): 539.5 J/(mol K)
Rotational constants (GHz): 0.759, 0.184, 0.173

25
O=C(c1cc(Cl)nnn1)c1ccc(F)cc1/C=N/O
H 2.316 0.090 2.669
H 2.633 -2.621 -0.506
C -0.716 2.371 -0.743
F -2.801 1.781 -3.615
H -2.056 3.587 -1.927
N -0.704 -0.839 1.525
C 0.708 0.949 0.644
N 1.312 -1.355 -0.848
H -0.448 3.163 -0.059
O 1.546 1.774 0.937
N -0.120 -2.144 3.335
H -1.647 -0.472 -3.178
C 0.457 -0.182 1.612
C -1.934 1.568 -2.617
C 1.032 -1.490 3.435
N -0.977 -1.799 2.384
C -0.168 1.106 -0.549
O 1.748 -2.677 -0.875
C -0.483 0.069 -1.441
H -0.333 -2.105 -1.829
C 1.391 -0.460 2.589
Cl 2.083 -1.992 4.694
C -1.610 2.616 -1.777
C -1.386 0.307 -2.475
C 0.160 -1.244 -1.386